Tautomers, calculated (isolated molecules, 298.15 K, machine-learned potential, ±0.6 kcal/mol)

{"tautomer_a": "CC(=O)Nc1ccc(NC(C)=O)nc1", "tautomer_b": "CC(=O)N=c1ccc(NC(C)=O)c[nH]1", "delta_h_a_to_b_kcal_per_mol": 8.6, "delta_g_a_to_b_kcal_per_mol": 9.1, "b_at_equilibrium": "<1"}
{"tautomer_a": "CC(=O)Nc1ccc(NC(C)=O)nc1", "tautomer_b": "C=C(O)Nc1ccc(=NC(C)=O)[nH]c1", "delta_h_a_to_b_kcal_per_mol": 33.9, "delta_g_a_to_b_kcal_per_mol": 34.8, "b_at_equilibrium": "<1"}
{"tautomer_a": "CC(=O)Nc1ccc(NC(C)=O)nc1", "tautomer_b": "C=C(O)N=c1ccc(NC(C)=O)c[nH]1", "delta_h_a_to_b_kcal_per_mol": 34.9, "delta_g_a_to_b_kcal_per_mol": 35.7, "b_at_equilibrium": "<1"}
{"tautomer_a": "CC(=O)Nc1ccc(NC(C)=O)nc1", "tautomer_b": "C=C(O)Nc1ccc(NC(=C)O)nc1", "delta_h_a_to_b_kcal_per_mol": 45.9, "delta_g_a_to_b_kcal_per_mol": 47.4, "b_at_equilibrium": "<1"}
{"tautomer_a": "CC(=O)Nc1ccc(S(C)(=O)=O)nc1", "tautomer_b": "C=C(O)Nc1ccc(S(C)(=O)=O)nc1", "delta_h_a_to_b_kcal_per_mol": 23.9, "delta_g_a_to_b_kcal_per_mol": 24.5, "b_at_equilibrium": "<1"}
{"tautomer_a": "CC(=O)Nc1ccc(S(C)(=O)=O)nc1", "tautomer_b": "CC(O)=Nc1ccc(S(C)(=O)=O)nc1", "delta_h_a_to_b_kcal_per_mol": 9.7, "delta_g_a_to_b_kcal_per_mol": 10.2, "b_at_equilibrium": "<1"}